Tautomers (calculated, isolated molecules, 298.15 K, ±0.02 eV)

| tautomer A | tautomer B | ΔH (A to B) (eV) | ΔG (A to B) (eV) |
| --- | --- | --- | --- |
| CC(=O)c1cc(-c2ccccc2)on1 | C=C(O)c1cc(-c2ccccc2)on1 | 0.417 | 0.453 |
| CC(=O)c1cc(C#N)on1 | C=C(O)c1cc(C#N)on1 | 0.413 | 0.449 |
| CC(=O)c1cc(C(=O)O)no1 | C=C(O)c1cc(C(=O)O)no1 | 0.417 | 0.448 |
| CC(=O)c1cc(C(C)C)on1 | C=C(O)c1cc(C(C)C)on1 | 0.413 | 0.451 |
| CC(=O)c1cc(C2CC2)on1 | C=C(O)c1cc(C2CC2)on1 | 0.379 | 0.423 |
| CC(=O)c1cc(CN)no1 | C=C(O)c1cc(CN)no1 | 0.459 | 0.484 |
| CC(=O)c1cc(CO)no1 | C=C(O)c1cc(CO)no1 | 0.449 | 0.462 |
| CC(=O)c1cc(Cl)on1 | C=C(O)c1cc(Cl)on1 | 0.410 | 0.448 |
| CC(=O)c1cc(N(C)C)on1 | C=C(O)c1cc(N(C)C)on1 | 0.412 | 0.450 |
| CC(=O)c1cc(N)on1 | C=C(O)c1cc(N)on1 | 0.413 | 0.452 |
| CC(=O)c1cc(N)on1 | CC(=O)c1cc(=N)o[nH]1 | 0.875 | 0.888 |
| CC(=O)c1cc(N)on1 | CC(=O)C1=NOC(=N)C1 | 0.402 | 0.399 |
| CC(=O)c1cc(N)on1 | C=C(O)c1cc(=N)o[nH]1 | 1.224 | 1.267 |
| CC(=O)c1cc(S(C)(=O)=O)on1 | C=C(O)c1cc(S(C)(=O)=O)on1 | 0.399 | 0.434 |
| CC(C)(C)c1cc(N)no1 | CC(C)(C)c1cc(=N)[nH]o1 | 0.817 | 0.823 |